## Calculated effects of one substituent (gas phase, 298.15 K, from a machine-learned potential, ±0.6 kcal/mol)

### Addition of hydrogen cyanide to the carbonyl group with C#N

substituent: molecule | product | reaction enthalpy (kcal/mol)
acetamido: CC(=O)NC(=O)CCC=O | CC(=O)NC(=O)CCC(O)C#N | -14.0
bromo: O=CCCC(=O)Br | N#CC(O)CCC(=O)Br | -12.7
chloro: O=CCCC(=O)Cl | N#CC(O)CCC(=O)Cl | -12.7
amino: NC(=O)CCC=O | N#CC(O)CCC(N)=O | -14.1
acetoxy: CC(=O)OC(=O)CCC=O | CC(=O)OC(=O)CCC(O)C#N | -13.2
dimethylamino: CN(C)C(=O)CCC=O | CN(C)C(=O)CCC(O)C#N | -16.4
hydroxy: O=CCCC(=O)O | N#CC(O)CCC(=O)O | -14.1
trifluoromethoxy: O=CCCC(=O)OC(F)(F)F | N#CC(O)CCC(=O)OC(F)(F)F | -12.7
mercapto: O=CCCC(=O)S | N#CC(O)CCC(=O)S | -13.8
methoxy: COC(=O)CCC=O | COC(=O)CCC(O)C#N | -13.5
nitro: O=CCCC(=O)[N+](=O)[O-] | N#CC(O)CCC(=O)[N+](=O)[O-] | -11.8
phenoxy: O=CCCC(=O)Oc1ccccc1 | N#CC(O)CCC(=O)Oc1ccccc1 | -13.1

### Bond dissociation enthalpy

substituent: molecule | product | bond dissociation enthalpy (kcal/mol)
benzyl: CS(=O)c1ccc(Cc2ccccc2)cc1 | CS(=O)c1c[c]c(Cc2ccccc2)cc1 + [H] | 112.6
dihydroxyboryl: CS(=O)c1ccc(B(O)O)cc1 | CS(=O)c1c[c]c(B(O)O)cc1 + [H] | 110.2
H: methylsulfinylbenzene, CS(=O)c1ccccc1 | CS(=O)c1c[c]ccc1 + [H] | 112.7
cyano: CS(=O)c1ccc(C#N)cc1 | CS(=O)c1c[c]c(C#N)cc1 + [H] | 114.5
cyclopropyl: CS(=O)c1ccc(C2CC2)cc1 | CS(=O)c1c[c]c(C2CC2)cc1 + [H] | 112.2
methoxymethyl: COCc1ccc(S(C)=O)cc1 | COCc1[c]cc(S(C)=O)cc1 + [H] | 112.6
aminomethyl: CS(=O)c1ccc(CN)cc1 | CS(=O)c1c[c]c(CN)cc1 + [H] | 112.5

### Deprotonation enthalpy

substituent: molecule | product | deprotonation enthalpy (kcal/mol)
H: FC(F)(F)c1ccc[nH]1 | FC(F)(F)c1ccc[n-]1 | 343.8
hydroxy: Oc1ccc(C(F)(F)F)[nH]1 | Oc1ccc(C(F)(F)F)[n-]1 | 337.6
amino: Nc1ccc(C(F)(F)F)[nH]1 | Nc1ccc(C(F)(F)F)[n-]1 | 341.2
vinyl: C=Cc1ccc(C(F)(F)F)[nH]1 | C=Cc1ccc(C(F)(F)F)[n-]1 | 338.5
methylthio: CSc1ccc(C(F)(F)F)[nH]1 | CSc1ccc(C(F)(F)F)[n-]1 | 337.7
methoxy: COc1ccc(C(F)(F)F)[nH]1 | COc1ccc(C(F)(F)F)[n-]1 | 340.0
mercapto: FC(F)(F)c1ccc(S)[nH]1 | FC(F)(F)c1ccc(S)[n-]1 | 336.3
chloro: FC(F)(F)c1ccc(Cl)[nH]1 | FC(F)(F)c1ccc(Cl)[n-]1 | 333.0
formyl: O=Cc1ccc(C(F)(F)F)[nH]1 | O=Cc1ccc(C(F)(F)F)[n-]1 | 330.6
carboxy: O=C(O)c1ccc(C(F)(F)F)[nH]1 | O=C(O)c1ccc(C(F)(F)F)[n-]1 | 333.7
methyl: Cc1ccc(C(F)(F)F)[nH]1 | Cc1ccc(C(F)(F)F)[n-]1 | 344.6
methylsulfonyl: CS(=O)(=O)c1ccc(C(F)(F)F)[nH]1 | CS(=O)(=O)c1ccc(C(F)(F)F)[n-]1 | 324.3